Geometry, calculated (isolated molecules, Å, at the energy minimum)

C=C[C@@H]([SiH3])OC(=O)CC#N, C6H9NO2Si

Rotational constants (GHz): 1.587, 0.718, 0.669

19
C=C[C@@H]([SiH3])OC(=O)CC#N C6H9NO2Si
C 0.647 -1.937 0.879
C -0.018 -1.011 1.568
C -0.343 0.363 1.077
Si 0.724 1.684 1.919
O -0.081 0.478 -0.342
C -1.106 0.191 -1.155
O -2.229 -0.049 -0.811
C -0.659 0.249 -2.606
C 0.497 -0.609 -2.852
N 1.403 -1.302 -3.036
H 0.997 -1.761 -0.128
H 0.848 -2.903 1.318
H -0.348 -1.218 2.580
H -1.401 0.572 1.251
H 0.298 3.019 1.459
H 0.517 1.564 3.374
H 2.136 1.447 1.581
H -1.491 -0.056 -3.232
H -0.391 1.278 -2.846

C[C@@H](N)c1[nH]cc(S(=O)(=O)Cc2nnc(O)nc2Br)c1O, C10H12BrN5O4S

Rotational constants (GHz): 0.367, 0.185, 0.142

33
C[C@@H](N)c1[nH]cc(S(=O)(=O)Cc2nnc(O)nc2Br)c1O C10H12BrN5O4S
C 2.311 2.416 0.237
C 1.338 2.012 1.336
N 1.017 3.091 2.280
C 0.045 1.498 0.778
N -1.116 1.618 1.517
C -2.162 1.040 0.898
C -1.682 0.510 -0.286
S -2.524 -0.468 -1.406
O -3.928 -0.203 -1.375
O -1.784 -0.391 -2.645
C -2.300 -2.145 -0.793
C -0.852 -2.460 -0.642
N -0.311 -2.158 0.535
N 0.994 -2.286 0.719
C 1.718 -2.713 -0.310
O 3.036 -2.778 -0.143
N 1.264 -3.119 -1.496
C -0.027 -2.988 -1.653
Br -0.750 -3.596 -3.277
C -0.285 0.799 -0.358
O 0.566 0.398 -1.335
H 1.884 3.222 -0.361
H 3.243 2.766 0.680
H 2.525 1.584 -0.430
H 1.793 1.215 1.932
H 0.821 3.941 1.763
H 1.821 3.286 2.861
H -1.127 2.147 2.373
H -3.161 1.056 1.294
H -2.803 -2.194 0.170
H -2.801 -2.777 -1.523
H 3.215 -2.472 0.754
H 0.019 0.148 -2.096

FC(F)n1nnnc1C(F)(F)F, C3HF5N4

Rotational constants (GHz): 1.212, 0.999, 0.672

13
FC(F)n1nnnc1C(F)(F)F C3HF5N4
F 2.051 0.801 -0.834
C 0.805 0.777 -1.318
F 0.656 -0.345 -2.029
N -0.144 0.780 -0.237
N -0.827 1.916 0.020
N -1.564 1.682 1.043
N -1.393 0.405 1.488
C -0.511 -0.131 0.689
C -0.035 -1.556 0.764
F -0.308 -2.069 1.948
F 1.280 -1.619 0.561
F -0.629 -2.297 -0.168
H 0.619 1.656 -1.927

CSCC=C=Cc1ccccc1, C11H12S

Rotational constants (GHz): 1.678, 0.387, 0.336

24
CSCC=C=Cc1ccccc1 C11H12S
C 1.805 -2.258 -0.261
S 2.278 -2.439 -1.987
C 2.255 -0.690 -2.461
C 0.863 -0.139 -2.567
C 0.355 0.713 -1.714
C -0.136 1.561 -0.838
C -0.869 1.177 0.379
C -1.382 -0.111 0.554
C -2.057 -0.450 1.718
C -2.238 0.495 2.725
C -1.743 1.783 2.554
C -1.066 2.122 1.388
H 2.583 -1.742 0.299
H 0.868 -1.713 -0.173
H 1.675 -3.258 0.144
H 2.755 -0.647 -3.428
H 2.845 -0.121 -1.744
H 0.254 -0.497 -3.390
H 0.005 2.623 -1.010
H -1.264 -0.840 -0.238
H -2.451 -1.449 1.837
H -2.767 0.232 3.629
H -1.886 2.525 3.327
H -0.682 3.125 1.258

ONc1cccc(OCc2cnco2)n1, C9H9N3O3

Rotational constants (GHz): 1.053, 0.374, 0.311

24
ONc1cccc(OCc2cnco2)n1 C9H9N3O3
O 3.509 0.773 -1.968
N 2.333 0.960 -1.202
C 1.658 -0.246 -0.961
C 1.750 -1.343 -1.800
C 0.956 -2.446 -1.489
C 0.119 -2.417 -0.391
C 0.123 -1.252 0.380
O -0.683 -1.242 1.465
C -0.792 -0.001 2.172
C -1.676 0.964 1.479
C -1.488 1.991 0.620
N -2.718 2.539 0.277
C -3.567 1.822 0.931
O -3.028 0.845 1.687
N 0.869 -0.196 0.119
H 3.365 1.340 -2.729
H 2.606 1.381 -0.324
H 2.416 -1.335 -2.646
H 0.995 -3.327 -2.113
H -0.515 -3.244 -0.115
H 0.191 0.436 2.314
H -1.222 -0.273 3.132
H -0.562 2.358 0.216
H -4.638 1.913 0.947

C#Cc1cncc(N)c1, C7H6N2

Rotational constants (GHz): 3.528, 1.213, 0.903

15
C#Cc1cncc(N)c1 C7H6N2
C 1.371 3.316 0.089
C 1.057 2.151 0.067
C 0.695 0.768 0.048
C 1.667 -0.219 0.230
N 1.383 -1.520 0.226
C 0.118 -1.883 0.038
C -0.934 -0.980 -0.154
N -2.225 -1.436 -0.407
C -0.627 0.375 -0.148
H 1.648 4.340 0.107
H 2.701 0.059 0.383
H -0.084 -2.949 0.036
H -2.419 -2.357 -0.052
H -2.953 -0.786 -0.166
H -1.398 1.120 -0.296